Distorted molecules: computed positions (Å) and forces (eV/Å, ±0.009); atoms in the order of the SMILES, hydrogens last

C=C[C@H](S/C=C\F)c1ccc(C)cc1

Energy above the relaxed shape: 0.388 eV

atom  x (Å)   y (Å)   z (Å)   Fx (eV/Å)  Fy (eV/Å)  Fz (eV/Å)
C1    3.014   -1.089  1.113   -1.375     -0.345     0.888
C2    1.730   -0.723  1.239   0.079      0.391      -0.655
C3    1.132   0.339   0.352   -2.460     -0.655     1.507
S4    0.640   1.851   1.352   0.361      -0.734     -0.478
C5    2.228   2.257   1.932   0.341      -0.962     0.235
C6    2.522   3.433   2.431   -0.488     2.338      0.038
F7    1.605   4.482   2.386   0.855      -1.213     0.127
C8    -0.188  -0.148  -0.313  2.964      1.086      -0.478
C9    -1.266  -0.497  0.425   -1.941     -0.679     2.226
C10   -2.431  -0.952  -0.183  0.738      -0.076     -1.961
C11   -2.483  -1.085  -1.606  0.010      0.201      0.978
C12   -3.731  -1.550  -2.285  -0.412     -0.877     -0.871
C13   -1.372  -0.715  -2.351  1.100      0.514      0.356
C14   -0.210  -0.221  -1.694  -1.591     -0.744     -0.705
H15   3.390   -1.856  1.757   0.355      -0.309     0.137
H16   3.648   -0.670  0.382   0.613      0.465      -0.632
H17   1.044   -1.196  1.946   0.372      0.174      -0.102
H18   1.803   0.666   -0.381  1.027      0.403      -1.085
H19   3.004   1.478   2.016   -0.588     0.369      -0.158
H20   3.464   3.777   2.835   -0.091     -0.235     0.002
H21   -1.256  -0.449  1.545   0.152      0.074      -1.184
H22   -3.285  -1.254  0.369   -0.522     -0.114     0.572
H23   -3.509  -2.041  -3.279  -0.164     0.526      1.104
H24   -4.399  -0.708  -2.496  0.076      -0.125     0.079
H25   -4.294  -2.283  -1.673  0.329      0.432      -0.297
H26   -1.368  -0.783  -3.442  -0.118     -0.035     0.410
H27   0.629   0.064   -2.295  0.377      0.129      -0.051

COC(=O)c1ncccc1C1CC1

Energy above the relaxed shape: 0.327 eV

atom  x (Å)   y (Å)   z (Å)   Fx (eV/Å)  Fy (eV/Å)  Fz (eV/Å)
C1    -2.198  2.160   -2.270  1.087      -2.019     -1.007
O2    -1.993  0.994   -1.424  0.999      0.301      -0.500
C3    -0.694  0.616   -1.382  -0.995     -0.993     0.997
O4    0.231   1.177   -1.895  0.138      0.570      -0.511
C5    -0.529  -0.626  -0.536  0.225      -0.054     0.331
N6    -1.485  -1.578  -0.663  0.264      1.788      -0.621
C7    -1.367  -2.653  0.052   0.885      -1.476     0.677
C8    -0.268  -2.892  0.906   -1.308     -1.690     0.486
C9    0.673   -1.933  1.049   1.695      1.003      0.544
C10   0.588   -0.735  0.328   -0.605     0.081      -0.673
C11   1.603   0.365   0.442   -0.473     -1.246     0.732
C12   1.270   1.557   1.258   0.102      -0.002     0.340
C13   2.329   0.553   1.746   -1.711     0.119      0.638
H14   -1.824  1.903   -3.303  -0.365     0.543      1.094
H15   -1.661  2.974   -1.847  0.277      0.824      0.107
H16   -3.244  2.263   -2.270  -1.148     0.499      -0.049
H17   -2.108  -3.420  -0.118  -0.160     -0.085     0.183
H18   -0.187  -3.831  1.501   -0.214     0.826      -0.707
H19   1.535   -2.089  1.723   -0.599     0.123      -0.461
H20   2.172   0.501   -0.439  0.373      0.352      -0.690
H21   0.300   1.610   1.770   0.586      -0.176     -0.244
H22   1.633   2.482   0.870   0.066      0.502      -0.045
H23   1.961   -0.031  2.604   0.539      0.204      -0.550
H24   3.348   0.869   1.769   0.341      0.007      -0.073